Reaction thermochemistry, computed (isolated molecules, 298.15 K, ±0.03 eV):

reaction	type	reaction enthalpy (eV)
O=C(C=CCS)CC(F)(F)F + [H][H] (hydrogen) → OC(C=CCS)CC(F)(F)F	hydrogenation of the C=O bond	-0.675
CC(C)c1ccccc1C(N)=O + O (water) → CC(C)c1ccccc1C(=O)O + N (ammonia)	hydrolysis of the C(=O)-N bond	0.046
CCC(=O)C=CCSC + ClCl (chlorine) → CCC(=O)C=CC(Cl)SC + Cl (hydrogen chloride)	chlorination of a saturated carbon	-1.153
CS(=O)C=CC(=O)OCc1ccccc1 + Br (hydrogen bromide) → CS(=O)C(Br)CC(=O)OCc1ccccc1	addition of hydrogen bromide to the C=C bond	-0.704
NC1CN(Cc2ccccc2)CCO1 + O[N+](=O)[O-] (nitric acid) → NC1CN(Cc2ccc([N+](=O)[O-])cc2)CCO1 + O (water)	nitration of the aromatic ring with nitric acid	-1.340
CS(=O)(=O)c1ccccc1C(F)F + ClCl (chlorine) → CS(=O)(=O)c1ccccc1C(F)(F)Cl + Cl (hydrogen chloride)	chlorination of a saturated carbon	-1.039
O=Cc1coc(-c2ccccc2)n1 + OO (hydrogen peroxide) → O=C(O)c1coc(-c2ccccc2)n1 + O (water)	oxidation of the C(=O)-H group with hydrogen peroxide	-3.760
CC(=O)Oc1cc(Br)cc(-c2ccccc2)c1 + ClCl (chlorine) → O=C(CCl)Oc1cc(Br)cc(-c2ccccc2)c1 + Cl (hydrogen chloride)	chlorination of a saturated carbon	-0.977
O=c1ccoc(-c2ccc(F)cc2)c1 + ClCl (chlorine) → O=c1cc(-c2ccc(F)cc2)occ1Cl + Cl (hydrogen chloride)	chlorination of the aromatic ring	-1.122
COC(O)(CS(C)(=O)=O)C(F)F + ClCl (chlorine) → COC(O)(CS(C)(=O)=O)C(F)(F)Cl + Cl (hydrogen chloride)	chlorination of a saturated carbon	-1.186
O=[N+]([O-])c1ccc(C2CCN2)cc1 + ClCl (chlorine) → O=[N+]([O-])c1ccc(C2CCN2)cc1Cl + Cl (hydrogen chloride)	chlorination of the aromatic ring	-0.973